Distorted molecules: computed positions (pm) and forces (nN, ±0.014); atoms in the order of the SMILES, hydrogens last

## S[C@@H]1C[C@@H]1/C=C\CCl

Energy above the relaxed shape: 1489 zJ

17
positions, forces
S 15.7 279.1 97.6 3.047 0.003 -0.516
C 58.5 107.4 146.9 -2.274 8.113 6.473
C 188.7 60.1 111.0 -17.247 12.244 -20.971
C 47.1 -4.6 72.2 9.189 42.951 -24.432
C -14.7 24.7 -89.9 2.528 -7.302 11.667
C -88.4 -67.2 -141.3 -0.084 2.084 -9.038
C -119.6 -197.0 -110.6 0.433 -11.279 2.805
Cl -293.2 -209.5 -89.9 -2.394 -0.410 -0.403
H -113.2 277.2 90.2 -2.268 -0.724 0.102
H 26.0 104.7 247.0 0.062 -0.708 2.149
H 229.6 124.0 1.3 -1.756 -3.010 5.515
H 257.7 26.0 149.5 18.280 -10.241 12.277
H 33.9 -76.8 91.9 -9.531 -47.120 14.625
H 19.4 109.2 -122.1 2.184 7.697 -3.699
H -120.7 -62.6 -246.2 -0.022 2.310 0.020
H -85.6 -303.5 -183.1 -1.189 6.093 2.712
H -87.9 -223.7 -11.7 1.039 -0.700 0.715

## O=P(O)(O)OC[C@@H](O)c1ccc(Cl)cc1

Energy above the relaxed shape: 393 zJ

25
positions, forces
O 23.3 -279.4 261.3 -0.339 0.675 -0.165
P 122.2 -297.9 156.0 -3.943 -10.049 3.831
O 251.0 -378.8 196.4 0.482 -3.827 2.158
O 79.1 -376.7 27.7 -1.537 -0.724 -0.540
O 208.1 -195.0 105.5 1.424 18.884 -5.260
C 96.9 -47.6 88.5 1.372 -1.239 -0.798
C 49.5 -32.6 -54.7 0.807 -1.436 -0.090
O -28.7 -148.6 -85.1 -0.027 0.297 -0.020
C -30.5 94.0 -70.4 0.032 0.115 0.377
C -160.7 101.8 -21.0 -0.059 -0.053 0.099
C -233.8 219.3 -32.7 0.024 -0.047 -0.029
C -175.5 329.5 -93.9 0.016 0.082 -0.011
Cl -265.9 476.1 -108.9 0.035 -0.067 0.008
C -45.8 324.2 -143.4 -0.045 -0.089 0.004
C 25.9 205.7 -131.5 0.118 0.075 -0.022
H 260.5 -380.9 292.0 0.036 -0.316 -0.077
H 30.7 -316.7 -31.6 0.130 -0.293 0.123
H 11.7 -56.8 156.1 0.645 -1.163 0.290
H 155.4 39.9 115.8 0.902 -0.937 0.210
H 137.0 -29.5 -120.1 -0.055 0.069 -0.046
H -68.6 -136.5 -171.6 -0.010 0.013 -0.028
H -205.3 15.2 26.2 -0.006 0.014 -0.010
H -334.7 225.9 4.9 -0.028 -0.007 0.017
H -2.6 410.9 -190.9 0.016 0.015 -0.018
H 126.7 200.4 -170.5 0.007 0.008 0.001